Computed geometry of CC(=O)Nc1nnnn1C(C)(C)C, C7H13N5O (gas phase, Å, at the energy minimum)

Rotational constants (GHz): 1.151, 0.716, 0.528

26
C7H13N5O
C 2.84 2.34 0.06
C 1.71 1.46 0.53
O 0.70 1.89 1.04
N 1.88 0.11 0.25
C 1.06 -0.85 0.85
N 1.52 -1.69 1.75
N 0.48 -2.49 2.06
N -0.57 -2.15 1.39
N -0.23 -1.13 0.58
C -1.27 -0.56 -0.32
C -2.05 -1.74 -0.90
C -2.18 0.33 0.51
C -0.62 0.22 -1.45
H 3.80 1.82 0.06
H 2.89 3.21 0.70
H 2.63 2.66 -0.95
H 2.82 -0.20 0.11
H -2.81 -1.35 -1.58
H -2.53 -2.32 -0.12
H -1.39 -2.40 -1.46
H -2.97 0.73 -0.13
H -1.62 1.15 0.94
H -2.64 -0.25 1.31
H 0.12 -0.39 -1.98
H -1.41 0.48 -2.16
H -0.17 1.14 -1.11